Computed geometry and vibrations (gas phase, Å, at the energy minimum):

C=C(C)C/C(Br)=N\C, C6H10BrN:

18
C=C(C)C/C(Br)=N\C
C -0.26 -1.17 1.24
C -0.79 -0.05 0.75
C -1.64 0.87 1.58
C -0.59 0.42 -0.67
C 0.13 -0.57 -1.54
Br -1.05 -1.77 -2.47
N 1.36 -0.74 -1.73
C 2.32 0.09 -1.03
H -0.42 -1.46 2.27
H 0.35 -1.82 0.63
H -1.22 1.88 1.60
H -2.64 0.95 1.15
H -1.73 0.51 2.60
H -0.04 1.36 -0.66
H -1.57 0.63 -1.12
H 1.90 0.75 -0.28
H 2.86 0.68 -1.77
H 3.04 -0.57 -0.55

Harmonic vibrations (cm^-1): 39, 50, 70, 143, 190, 234, 245, 321, 356, 379, 421, 448, 578, 687, 733, 855, 920, 926, 986, 1006, 1026, 1075, 1101, 1123, 1159, 1240, 1261, 1363, 1416, 1437, 1455, 1474, 1489, 1492, 1502, 1519, 1710, 1727, 3028, 3032, 3038, 3088, 3091, 3115, 3126, 3132, 3149, 3238
Zero-point energy: 4.041 eV
Entropy at 298.15 K (vibrations below 60 cm^-1 counted as 60): 420.7 J/(mol K)
Rotational constants (GHz): 1.731, 0.918, 0.690

C=C(C)C/C(C#N)=N\C, C7H10N2:

19
C=C(C)C/C(C#N)=N\C
C 0.70 -1.57 -0.26
C -0.48 -1.03 0.05
C -1.60 -1.84 0.64
C -0.80 0.43 -0.14
C 0.26 1.21 -0.88
C 0.04 1.31 -2.31
N -0.19 1.35 -3.45
N 1.31 1.76 -0.43
C 1.61 1.68 0.99
H 0.88 -2.62 -0.11
H 1.50 -0.99 -0.69
H -1.90 -1.44 1.61
H -2.48 -1.80 -0.00
H -1.31 -2.88 0.77
H -1.74 0.51 -0.69
H -0.97 0.89 0.84
H 2.65 1.38 1.09
H 1.51 2.67 1.42
H 0.99 0.98 1.55

Harmonic vibrations (cm^-1): 38, 50, 78, 137, 169, 188, 223, 314, 363, 388, 421, 474, 489, 579, 638, 699, 817, 862, 927, 939, 986, 1028, 1042, 1079, 1119, 1145, 1190, 1251, 1288, 1369, 1417, 1437, 1456, 1478, 1488, 1490, 1502, 1521, 1694, 1709, 2278, 3030, 3035, 3042, 3080, 3090, 3116, 3124, 3135, 3150, 3239
Zero-point energy: 4.265 eV
Entropy at 298.15 K (vibrations below 60 cm^-1 counted as 60): 419.4 J/(mol K)
Rotational constants (GHz): 1.964, 1.259, 0.919

C=C(C)C/C(O)=N/C, C6H11NO:

19
C=C(C)C/C(O)=N/C
C 0.95 -1.87 1.59
C 0.48 -1.42 0.42
C -0.73 -2.01 -0.25
C 1.11 -0.25 -0.27
C 0.22 0.96 -0.24
O -0.30 1.28 0.98
N -0.02 1.65 -1.28
C -0.88 2.81 -1.10
H 1.83 -1.44 2.04
H 0.48 -2.70 2.10
H -1.16 -2.82 0.34
H -0.46 -2.39 -1.23
H -1.49 -1.25 -0.40
H 1.31 -0.47 -1.32
H 2.05 0.00 0.21
H -0.09 0.56 1.59
H -1.06 3.26 -2.08
H -1.83 2.55 -0.64
H -0.40 3.56 -0.46

Harmonic vibrations (cm^-1): 58, 66, 81, 136, 184, 252, 272, 369, 391, 439, 501, 517, 608, 684, 753, 849, 875, 927, 943, 994, 1037, 1061, 1075, 1112, 1158, 1186, 1252, 1296, 1337, 1355, 1420, 1442, 1451, 1474, 1490, 1496, 1501, 1511, 1702, 1775, 3027, 3034, 3049, 3090, 3096, 3121, 3134, 3137, 3141, 3231, 3758
Zero-point energy: 4.454 eV
Entropy at 298.15 K (vibrations below 60 cm^-1 counted as 60): 402.1 J/(mol K)
Rotational constants (GHz): 4.227, 1.165, 1.093

C=C(C)C/C([SiH3])=N/C, C6H13NSi:

21
C=C(C)C/C([SiH3])=N/C
C 1.31 1.91 -1.39
C 0.20 1.18 -1.24
C -0.33 0.27 -2.30
C -0.59 1.22 0.05
C -0.44 -0.09 0.80
Si 1.26 -0.40 1.61
N -1.44 -0.88 0.80
C -1.32 -2.17 1.45
H 1.66 2.56 -0.61
H 1.88 1.86 -2.31
H -1.33 0.59 -2.61
H -0.43 -0.75 -1.93
H 0.32 0.26 -3.17
H -1.66 1.36 -0.16
H -0.24 2.05 0.67
H 2.03 0.85 1.56
H 2.00 -1.47 0.91
H 1.08 -0.80 3.02
H -0.32 -2.40 1.84
H -2.03 -2.21 2.28
H -1.60 -2.94 0.74

Harmonic vibrations (cm^-1): 32, 68, 90, 104, 157, 174, 230, 271, 284, 373, 399, 416, 481, 520, 596, 654, 694, 764, 840, 915, 919, 928, 956, 971, 991, 1013, 1066, 1073, 1103, 1116, 1176, 1228, 1297, 1323, 1417, 1441, 1451, 1474, 1481, 1487, 1500, 1509, 1661, 1703, 2250, 2254, 2271, 3003, 3033, 3039, 3092, 3095, 3098, 3115, 3130, 3141, 3230
Zero-point energy: 4.718 eV
Entropy at 298.15 K (vibrations below 60 cm^-1 counted as 60): 428.7 J/(mol K)
Rotational constants (GHz): 2.300, 1.169, 0.905

C=C/C(CF)=N\C, C5H8FN:

15
C=C/C(CF)=N\C
C 0.15 -2.14 -0.27
C 0.55 -0.88 -0.08
C -0.36 0.27 -0.04
C -1.83 0.05 -0.27
F -2.05 -0.54 -1.51
N -0.03 1.48 0.23
C 1.37 1.78 0.53
H 0.87 -2.95 -0.27
H -0.88 -2.40 -0.43
H 1.60 -0.68 0.06
H -2.33 1.01 -0.25
H -2.25 -0.62 0.48
H 2.00 1.59 -0.33
H 1.44 2.83 0.79
H 1.74 1.19 1.37

Harmonic vibrations (cm^-1): 77, 99, 127, 191, 252, 304, 349, 450, 470, 613, 739, 810, 966, 980, 1016, 1021, 1063, 1092, 1108, 1161, 1269, 1328, 1341, 1411, 1432, 1458, 1498, 1510, 1521, 1650, 1692, 3022, 3059, 3090, 3139, 3148, 3161, 3195, 3254
Zero-point energy: 3.352 eV
Entropy at 298.15 K (vibrations below 60 cm^-1 counted as 60): 367.0 J/(mol K)
Rotational constants (GHz): 3.793, 2.017, 1.409